# Enthalpies of homolysis, computed (gas phase, 298.15 K, ±0.6 kcal/mol)

## C=CC(OCC=CBr)c1ccc(C(F)(F)F)cc1

{"bond": "C-F", "radicals_formed": "C=CC(OCC=CBr)c1ccc([C](F)F)cc1 + [F]", "enthalpy_of_homolysis_kcal_per_mol": 119.3}
{"bond": "C-H", "radicals_formed": "C=CC(OCC=CBr)c1[c]cc(C(F)(F)F)cc1 + [H]", "enthalpy_of_homolysis_kcal_per_mol": 114.4}
{"bond": "C-H", "radicals_formed": "C=CC(OCC=CBr)c1c[c]c(C(F)(F)F)cc1 + [H]", "enthalpy_of_homolysis_kcal_per_mol": 113.9}
{"bond": "C-H", "radicals_formed": "[CH]=CC(OCC=CBr)c1ccc(C(F)(F)F)cc1 + [H]", "enthalpy_of_homolysis_kcal_per_mol": 111.7}
{"bond": "C-C", "radicals_formed": "C=CC(OCC=CBr)c1cc[c]cc1 + F[C](F)F", "enthalpy_of_homolysis_kcal_per_mol": 110.8}
{"bond": "C-H", "radicals_formed": "C=[C]C(OCC=CBr)c1ccc(C(F)(F)F)cc1 + [H]", "enthalpy_of_homolysis_kcal_per_mol": 110.2}
{"bond": "C-H", "radicals_formed": "C=CC(OCC=[C]Br)c1ccc(C(F)(F)F)cc1 + [H]", "enthalpy_of_homolysis_kcal_per_mol": 108.2}
{"bond": "C-H", "radicals_formed": "C=CC(OC[C]=CBr)c1ccc(C(F)(F)F)cc1 + [H]", "enthalpy_of_homolysis_kcal_per_mol": 107.6}
{"bond": "C-C", "radicals_formed": "[CH2]OC(C=C)c1ccc(C(F)(F)F)cc1 + [CH]=CBr", "enthalpy_of_homolysis_kcal_per_mol": 97.8}
{"bond": "C-C", "radicals_formed": "C=C[CH]OCC=CBr + FC(F)(F)c1cc[c]cc1", "enthalpy_of_homolysis_kcal_per_mol": 86.0}
{"bond": "C-C", "radicals_formed": "[CH]=C + FC(F)(F)c1ccc([CH]OCC=CBr)cc1", "enthalpy_of_homolysis_kcal_per_mol": 85.0}
{"bond": "C-H", "radicals_formed": "C=CC(O[CH]C=CBr)c1ccc(C(F)(F)F)cc1 + [H]", "enthalpy_of_homolysis_kcal_per_mol": 81.1}
{"bond": "C-Br", "radicals_formed": "[CH]=CCOC(C=C)c1ccc(C(F)(F)F)cc1 + [Br]", "enthalpy_of_homolysis_kcal_per_mol": 80.9}
{"bond": "C-H", "radicals_formed": "C=C[C](OCC=CBr)c1ccc(C(F)(F)F)cc1 + [H]", "enthalpy_of_homolysis_kcal_per_mol": 80.4}
{"bond": "C-O", "radicals_formed": "C=CC([O])c1ccc(C(F)(F)F)cc1 + [CH2]C=CBr", "enthalpy_of_homolysis_kcal_per_mol": 71.6}
{"bond": "C-O", "radicals_formed": "C=C[CH]c1ccc(C(F)(F)F)cc1 + [O]CC=CBr", "enthalpy_of_homolysis_kcal_per_mol": 65.4}

## C=CC(OCC=CC#CC)c1ccc(Cl)cc1

{"bond": "C-C", "radicals_formed": "[CH]=CCOC(C=C)c1ccc(Cl)cc1 + [C]#CC", "enthalpy_of_homolysis_kcal_per_mol": 139.9}
{"bond": "C-C", "radicals_formed": "[C]#CC=CCOC(C=C)c1ccc(Cl)cc1 + [CH3]", "enthalpy_of_homolysis_kcal_per_mol": 124.7}
{"bond": "C-H", "radicals_formed": "C=CC(OCC=CC#CC)c1c[c]c(Cl)cc1 + [H]", "enthalpy_of_homolysis_kcal_per_mol": 114.2}
{"bond": "C-H", "radicals_formed": "C=CC(OCC=CC#CC)c1[c]cc(Cl)cc1 + [H]", "enthalpy_of_homolysis_kcal_per_mol": 113.3}
{"bond": "C-H", "radicals_formed": "[CH]=CC(OCC=CC#CC)c1ccc(Cl)cc1 + [H]", "enthalpy_of_homolysis_kcal_per_mol": 111.3}
{"bond": "C-H", "radicals_formed": "C=CC(OC[C]=CC#CC)c1ccc(Cl)cc1 + [H]", "enthalpy_of_homolysis_kcal_per_mol": 111.1}
{"bond": "C-H", "radicals_formed": "C=[C]C(OCC=CC#CC)c1ccc(Cl)cc1 + [H]", "enthalpy_of_homolysis_kcal_per_mol": 110.0}
{"bond": "C-C", "radicals_formed": "[CH2]OC(C=C)c1ccc(Cl)cc1 + [CH]=CC#CC", "enthalpy_of_homolysis_kcal_per_mol": 102.2}
{"bond": "C-H", "radicals_formed": "C=CC(OCC=[C]C#CC)c1ccc(Cl)cc1 + [H]", "enthalpy_of_homolysis_kcal_per_mol": 101.7}
{"bond": "C-Cl", "radicals_formed": "C=CC(OCC=CC#CC)c1cc[c]cc1 + [Cl]", "enthalpy_of_homolysis_kcal_per_mol": 97.4}
{"bond": "C-H", "radicals_formed": "[CH2]C#CC=CCOC(C=C)c1ccc(Cl)cc1 + [H]", "enthalpy_of_homolysis_kcal_per_mol": 89.0}
{"bond": "C-C", "radicals_formed": "C=C[CH]OCC=CC#CC + Clc1cc[c]cc1", "enthalpy_of_homolysis_kcal_per_mol": 86.8}
{"bond": "C-C", "radicals_formed": "[CH]=C + CC#CC=CCO[CH]c1ccc(Cl)cc1", "enthalpy_of_homolysis_kcal_per_mol": 86.7}
{"bond": "C-H", "radicals_formed": "C=C[C](OCC=CC#CC)c1ccc(Cl)cc1 + [H]", "enthalpy_of_homolysis_kcal_per_mol": 79.9}
{"bond": "C-H", "radicals_formed": "C=CC(O[CH]C=CC#CC)c1ccc(Cl)cc1 + [H]", "enthalpy_of_homolysis_kcal_per_mol": 78.9}
{"bond": "C-O", "radicals_formed": "C=CC([O])c1ccc(Cl)cc1 + [CH2]C=CC#CC", "enthalpy_of_homolysis_kcal_per_mol": 70.0}
{"bond": "C-O", "radicals_formed": "C=C[CH]c1ccc(Cl)cc1 + CC#CC=CC[O]", "enthalpy_of_homolysis_kcal_per_mol": 66.5}

## C=CC(OCC=CC#N)Oc1ccccc1

{"bond": "C-C", "radicals_formed": "[CH]=CCOC(C=C)Oc1ccccc1 + [C]#N", "enthalpy_of_homolysis_kcal_per_mol": 133.7}
{"bond": "C-H", "radicals_formed": "C=CC(OCC=CC#N)Oc1cc[c]cc1 + [H]", "enthalpy_of_homolysis_kcal_per_mol": 113.6}
{"bond": "C-H", "radicals_formed": "C=CC(OCC=CC#N)Oc1[c]cccc1 + [H]", "enthalpy_of_homolysis_kcal_per_mol": 113.2}
{"bond": "C-H", "radicals_formed": "C=CC(OCC=CC#N)Oc1c[c]ccc1 + [H]", "enthalpy_of_homolysis_kcal_per_mol": 112.4}
{"bond": "C-H", "radicals_formed": "[CH]=CC(OCC=CC#N)Oc1ccccc1 + [H]", "enthalpy_of_homolysis_kcal_per_mol": 111.6}
{"bond": "C-H", "radicals_formed": "C=CC(OC[C]=CC#N)Oc1ccccc1 + [H]", "enthalpy_of_homolysis_kcal_per_mol": 111.3}
{"bond": "C-H", "radicals_formed": "C=[C]C(OCC=CC#N)Oc1ccccc1 + [H]", "enthalpy_of_homolysis_kcal_per_mol": 110.9}
{"bond": "C-H", "radicals_formed": "C=CC(OCC=[C]C#N)Oc1ccccc1 + [H]", "enthalpy_of_homolysis_kcal_per_mol": 106.7}
{"bond": "C-C", "radicals_formed": "[CH2]OC(C=C)Oc1ccccc1 + [CH]=CC#N", "enthalpy_of_homolysis_kcal_per_mol": 102.2}
{"bond": "C-O", "radicals_formed": "C=CC([O])OCC=CC#N + [c]1ccccc1", "enthalpy_of_homolysis_kcal_per_mol": 102.0}
{"bond": "C-C", "radicals_formed": "[CH]=C + N#CC=CCO[CH]Oc1ccccc1", "enthalpy_of_homolysis_kcal_per_mol": 99.4}
{"bond": "C-H", "radicals_formed": "C=C[C](OCC=CC#N)Oc1ccccc1 + [H]", "enthalpy_of_homolysis_kcal_per_mol": 84.3}
{"bond": "C-H", "radicals_formed": "C=CC(O[CH]C=CC#N)Oc1ccccc1 + [H]", "enthalpy_of_homolysis_kcal_per_mol": 77.7}
{"bond": "C-O", "radicals_formed": "C=C[CH]Oc1ccccc1 + N#CC=CC[O]", "enthalpy_of_homolysis_kcal_per_mol": 75.6}
{"bond": "C-O", "radicals_formed": "C=CC([O])Oc1ccccc1 + [CH2]C=CC#N", "enthalpy_of_homolysis_kcal_per_mol": 69.4}
{"bond": "C-O", "radicals_formed": "C=C[CH]OCC=CC#N + [O]c1ccccc1", "enthalpy_of_homolysis_kcal_per_mol": 55.4}

## C=CC(OCC=CC#N)c1ccc(OC)cc1

{"bond": "C-C", "radicals_formed": "[CH]=CCOC(C=C)c1ccc(OC)cc1 + [C]#N", "enthalpy_of_homolysis_kcal_per_mol": 133.4}
{"bond": "C-H", "radicals_formed": "C=CC(OCC=CC#N)c1c[c]c(OC)cc1 + [H]", "enthalpy_of_homolysis_kcal_per_mol": 112.9}
{"bond": "C-H", "radicals_formed": "C=CC(OCC=CC#N)c1[c]cc(OC)cc1 + [H]", "enthalpy_of_homolysis_kcal_per_mol": 112.9}
{"bond": "C-H", "radicals_formed": "[CH]=CC(OCC=CC#N)c1ccc(OC)cc1 + [H]", "enthalpy_of_homolysis_kcal_per_mol": 111.9}
{"bond": "C-H", "radicals_formed": "C=CC(OC[C]=CC#N)c1ccc(OC)cc1 + [H]", "enthalpy_of_homolysis_kcal_per_mol": 111.4}
{"bond": "C-H", "radicals_formed": "C=[C]C(OCC=CC#N)c1ccc(OC)cc1 + [H]", "enthalpy_of_homolysis_kcal_per_mol": 110.0}
{"bond": "C-H", "radicals_formed": "C=CC(OCC=[C]C#N)c1ccc(OC)cc1 + [H]", "enthalpy_of_homolysis_kcal_per_mol": 106.7}
{"bond": "C-O", "radicals_formed": "C=CC(OCC=CC#N)c1cc[c]cc1 + C[O]", "enthalpy_of_homolysis_kcal_per_mol": 102.3}
{"bond": "C-C", "radicals_formed": "[CH2]OC(C=C)c1ccc(OC)cc1 + [CH]=CC#N", "enthalpy_of_homolysis_kcal_per_mol": 102.1}
{"bond": "C-H", "radicals_formed": "[CH2]Oc1ccc(C(C=C)OCC=CC#N)cc1 + [H]", "enthalpy_of_homolysis_kcal_per_mol": 98.2}
{"bond": "C-C", "radicals_formed": "[CH]=C + COc1ccc([CH]OCC=CC#N)cc1", "enthalpy_of_homolysis_kcal_per_mol": 87.4}
{"bond": "C-C", "radicals_formed": "C=C[CH]OCC=CC#N + COc1cc[c]cc1", "enthalpy_of_homolysis_kcal_per_mol": 87.2}
{"bond": "C-H", "radicals_formed": "C=C[C](OCC=CC#N)c1ccc(OC)cc1 + [H]", "enthalpy_of_homolysis_kcal_per_mol": 79.9}
{"bond": "C-H", "radicals_formed": "C=CC(O[CH]C=CC#N)c1ccc(OC)cc1 + [H]", "enthalpy_of_homolysis_kcal_per_mol": 77.4}
{"bond": "C-O", "radicals_formed": "C=CC([O])c1ccc(OC)cc1 + [CH2]C=CC#N", "enthalpy_of_homolysis_kcal_per_mol": 70.1}
{"bond": "C-O", "radicals_formed": "C=C[CH]c1ccc(OC)cc1 + N#CC=CC[O]", "enthalpy_of_homolysis_kcal_per_mol": 66.1}
{"bond": "C-O", "radicals_formed": "C=CC(OCC=CC#N)c1ccc([O])cc1 + [CH3]", "enthalpy_of_homolysis_kcal_per_mol": 65.6}